Bonds broken and formed (computed, gas phase, 298.15 K, bond dissociation enthalpies in kJ/mol, ±3 kJ/mol):

C[Si](C)(C)OC=Cc1ccc(C#N)cc1 + OO → N#Cc1ccc(O)cc1 + C[Si](C)(C)OC=CO
Broken: C-C in C[Si](C)(C)OC=Cc1ccc(C#N)cc1 500, O-O in OO 210
Formed: C-O in N#Cc1ccc(O)cc1 471, C-O in C[Si](C)(C)OC=CO 460
ΔH = 710 - 931 = -221 kJ/mol